**Calculated tautomeric equilibria (isolated molecules, 298.15 K, ±1.4 to 3 kJ/mol)**

tautomer A: tautomer B; ΔH (A to B) (kJ/mol); ΔG (A to B) (kJ/mol); B at equilibrium (%)
- CC(=O)Nc1cccc(C=CCC2CC2)c1: C=C(O)Nc1cccc(C=CCC2CC2)c1; 103; 106; <1
- CC(=O)Nc1cccc(C=CCC2CC2)c1: CC(O)=Nc1cccc(C=CCC2CC2)c1; 43; 45; <1
- Nc1[nH]ncc1O: N=C1N=NCC1O; 85; 88; <1
- Nc1[nH]ncc1O: NC1NN=CC1=O; 42; 46; <1
- Nc1[nH]ncc1O: NC1=NN=CC1O; 61; 65; <1
- Nc1[nH]ncc1O: Nc1n[nH]cc1O; -12; -10; 98
- CCCC(OC(C)=O)C(=O)NCC(N)=O: CCCC(OC(C)=O)=C(O)NCC(N)=O; 124; 122; <1
- CCCC(OC(C)=O)C(=O)NCC(N)=O: C=C(O)OC(CCC)=C(O)NC=C(N)O; 317; 316; <1
- CCCC(OC(C)=O)C(=O)NCC(N)=O: CCCC(OC(C)=O)C(=O)NCC(=N)O; 47; 49; <1
- CCCC(OC(C)=O)C(=O)NCC(N)=O: C=C(O)OC(CCC)C(=O)NC=C(N)O; 190; 195; <1
- C=CCC(CC#N)=NO: C=CCC(CC#N)N=O; 69; 69; <1
- CC(=O)NCOCOCB(O)O: C=C(O)NCOCOCB(O)O; 95; 101; <1
- CC(=O)NCOCOCB(O)O: CC(O)=NCOCOCB(O)O; 53; 57; <1
- CC(=O)CC(C)=S: CC(=O)C=C(C)S; -19; -19; >99
- CC(=O)CC(C)=S: C=C(O)CC(=C)S; 56; 59; <1
- CC(=O)CC(C)=S: C=C(S)CC(C)=O; 11; 10; 2
- CC(=O)CC(C)=S: C=C(S)C=C(C)O; 35; 38; <1